Enthalpies of homolysis (computed, gas phase, 298.15 K, some bonds left out, from a machine-learned potential, ±0.02 eV)

O=Cc1cccc2ccc(S)cc12:

bond	radicals formed	enthalpy of homolysis (eV)
C-C	[CH]=O (formyl radical) + Sc1ccc2ccc[c]c2c1	4.293
C-S	O=Cc1cccc2cc[c]cc12 + [SH] (sulfanyl radical)	3.833
C-H	O=[C]c1cccc2ccc(S)cc12 + [H] (hydrogen atom)	3.920
C-H	O=Cc1[c]ccc2ccc(S)cc12 + [H] (hydrogen atom)	4.910
C-H	O=Cc1c[c]cc2ccc(S)cc12 + [H] (hydrogen atom)	4.921
C-H	O=Cc1cc[c]c2ccc(S)cc12 + [H] (hydrogen atom)	4.903
C-H	O=Cc1cccc2[c]cc(S)cc12 + [H] (hydrogen atom)	4.909
C-H	O=Cc1cccc2c[c]c(S)cc12 + [H] (hydrogen atom)	4.920
S-H	O=Cc1cccc2ccc([S])cc12 + [H] (hydrogen atom)	3.531
C-H	O=Cc1cccc2ccc(S)[c]c12 + [H] (hydrogen atom)	4.881

CCc1cc2ccc(OC)cc2o1:

bond	radicals formed	enthalpy of homolysis (eV)
C-C	[CH3] (methyl radical) + [CH2]c1cc2ccc(OC)cc2o1	3.202
C-C	[CH2]C (ethyl radical) + COc1ccc2c[c]oc2c1	4.869
C-O	CCc1cc2cc[c]cc2o1 + C[O] (methoxy radical)	4.398
C-O	CCc1cc2ccc([O])cc2o1 + [CH3] (methyl radical)	2.628
C-H	[CH2]Cc1cc2ccc(OC)cc2o1 + [H] (hydrogen atom)	4.431
C-H	C[CH]c1cc2ccc(OC)cc2o1 + [H] (hydrogen atom)	3.629
C-H	CCc1[c]c2ccc(OC)cc2o1 + [H] (hydrogen atom)	5.199
C-H	CCc1cc2[c]cc(OC)cc2o1 + [H] (hydrogen atom)	4.912
C-H	CCc1cc2c[c]c(OC)cc2o1 + [H] (hydrogen atom)	4.924
C-H	[CH2]Oc1ccc2cc(CC)oc2c1 + [H] (hydrogen atom)	4.226
C-H	CCc1cc2ccc(OC)[c]c2o1 + [H] (hydrogen atom)	4.991

CSC1(C(=O)C2CCC(C(=O)O)CC2)Cc2nc3cc[nH]c3cc21:

bond	radicals formed	enthalpy of homolysis (eV)
C-S	[CH3] (methyl radical) + O=C(O)C1CCC(C(=O)C2([S])Cc3nc4cc[nH]c4cc32)CC1	3.259
C-S	C[S] + O=C(O)C1CCC(C(=O)[C]2Cc3nc4cc[nH]c4cc32)CC1	2.571
C-C	CS[C]1Cc2nc3cc[nH]c3cc21 + O=[C]C1CCC(C(=O)O)CC1	3.125
C-C	CSC1([C]=O)Cc2nc3cc[nH]c3cc21 + O=C(O)C1CC[CH]CC1	3.696
C-C	CSC1(C(=O)C2CC[CH]CC2)Cc2nc3cc[nH]c3cc21 + O=[C]O	3.993
C-O	CSC1(C(=O)C2CCC([C]=O)CC2)Cc2nc3cc[nH]c3cc21 + [OH] (hydroxyl radical)	4.732
C-H	[CH2]SC1(C(=O)C2CCC(C(=O)O)CC2)Cc2nc3cc[nH]c3cc21 + [H] (hydrogen atom)	4.102
C-H	CSC1(C(=O)[C]2CCC(C(=O)O)CC2)Cc2nc3cc[nH]c3cc21 + [H] (hydrogen atom)	3.951
C-H	CSC1(C(=O)C2[CH]CC(C(=O)O)CC2)Cc2nc3cc[nH]c3cc21 + [H] (hydrogen atom)	4.351
C-H	CSC1(C(=O)C2C[CH]C(C(=O)O)CC2)Cc2nc3cc[nH]c3cc21 + [H] (hydrogen atom)	4.315
C-H	CSC1(C(=O)C2CC[C](C(=O)O)CC2)Cc2nc3cc[nH]c3cc21 + [H] (hydrogen atom)	3.954
O-H	CSC1(C(=O)C2CCC(C([O])=O)CC2)Cc2nc3cc[nH]c3cc21 + [H] (hydrogen atom)	4.744
C-H	CSC1(C(=O)C2CCC(C(=O)O)CC2)[CH]c2nc3cc[nH]c3cc21 + [H] (hydrogen atom)	4.066
C-H	CSC1(C(=O)C2CCC(C(=O)O)CC2)Cc2nc3[c]c[nH]c3cc21 + [H] (hydrogen atom)	5.247
C-H	CSC1(C(=O)C2CCC(C(=O)O)CC2)Cc2nc3c[c][nH]c3cc21 + [H] (hydrogen atom)	5.168
N-H	CSC1(C(=O)C2CCC(C(=O)O)CC2)Cc2nc3c(cc21)[N]C=C3 + [H] (hydrogen atom)	4.102
C-H	CSC1(C(=O)C2CCC(C(=O)O)CC2)Cc2nc3cc[nH]c3[c]c21 + [H] (hydrogen atom)	4.828

CN(C)c1ccc(C=O)c(Br)c1:

bond	radicals formed	enthalpy of homolysis (eV)
C-N	[CH3] (methyl radical) + C[N]c1ccc(C=O)c(Br)c1	3.148
C-N	C[N]C + O=Cc1cc[c]cc1Br	4.237
C-C	CN(C)c1cc[c]c(Br)c1 + [CH]=O (formyl radical)	4.414
C-Br	CN(C)c1c[c]c(C=O)cc1 + [Br] (bromine atom)	3.511
C-H	[CH2]N(C)c1ccc(C=O)c(Br)c1 + [H] (hydrogen atom)	3.928
C-H	CN(C)c1[c]cc(C=O)c(Br)c1 + [H] (hydrogen atom)	4.853
C-H	CN(C)c1c[c]c(C=O)c(Br)c1 + [H] (hydrogen atom)	4.963
C-H	CN(C)c1ccc([C]=O)c(Br)c1 + [H] (hydrogen atom)	3.935
C-H	CN(C)c1[c]c(Br)c(C=O)cc1 + [H] (hydrogen atom)	4.890

CC(=O)CCC(=N)O:

bond	radicals formed	enthalpy of homolysis (eV)
C-C	[CH3] (methyl radical) + N=C(O)CC[C]=O	3.698
C-C	C[C]=O (acetyl radical) + [CH2]CC(=N)O	3.631
C-C	[CH2]C(C)=O + [CH2]C(=N)O	3.378
C-C	[CH2]CC(C)=O + N=[C]O	4.139
C-O	CC(=O)CC[C]=N + [OH] (hydroxyl radical)	4.637
C-H	[CH2]C(=O)CCC(=N)O + [H] (hydrogen atom)	4.148
C-H	CC(=O)[CH]CC(=N)O + [H] (hydrogen atom)	3.950
C-H	CC(=O)C[CH]C(=N)O + [H] (hydrogen atom)	3.996
N-H	CC(=O)CCC(=[N])O + [H] (hydrogen atom)	4.273
O-H	CC(=O)CCC(=N)[O] + [H] (hydrogen atom)	4.291

O=C(F)CCl:

bond	radicals formed	enthalpy of homolysis (eV)
C-F	O=[C]CCl + [F] (fluorine atom)	5.109
C-C	O=[C]F + [CH2]Cl	3.840
C-Cl	[CH2]C(=O)F + [Cl] (chlorine atom)	3.212
C-H	O=C(F)[CH]Cl + [H] (hydrogen atom)	3.915

NCCOC(=O)c1cc(Cl)ncc1B(O)O:

bond	radicals formed	enthalpy of homolysis (eV)
C-N	[NH2] (amino radical) + [CH2]COC(=O)c1cc(Cl)ncc1B(O)O	3.743
C-C	[CH2]N + [CH2]OC(=O)c1cc(Cl)ncc1B(O)O	3.599
C-O	[CH2]CN + [O]C(=O)c1cc(Cl)ncc1B(O)O	4.050
C-O	NCC[O] + O=[C]c1cc(Cl)ncc1B(O)O	4.410
C-C	NCCO[C]=O + OB(O)c1[c]cc(Cl)nc1	4.514
C-Cl	NCCOC(=O)c1c[c]ncc1B(O)O + [Cl] (chlorine atom)	4.028
C-B	NCCOC(=O)c1[c]cnc(Cl)c1 + O[B]O	5.246
N-H	[NH]CCOC(=O)c1cc(Cl)ncc1B(O)O + [H] (hydrogen atom)	4.420
C-H	N[CH]COC(=O)c1cc(Cl)ncc1B(O)O + [H] (hydrogen atom)	3.895
C-H	NC[CH]OC(=O)c1cc(Cl)ncc1B(O)O + [H] (hydrogen atom)	4.282
C-H	NCCOC(=O)c1[c]c(Cl)ncc1B(O)O + [H] (hydrogen atom)	5.002
C-H	NCCOC(=O)c1cc(Cl)n[c]c1B(O)O + [H] (hydrogen atom)	4.740
O-H	NCCOC(=O)c1cc(Cl)ncc1B([O])O + [H] (hydrogen atom)	5.075

CC(=O)OC=CCN:

bond	radicals formed	enthalpy of homolysis (eV)
C-C	[CH3] (methyl radical) + NCC=CO[C]=O	4.106
C-O	C[C]=O (acetyl radical) + NCC=C[O]	3.203
C-O	CC([O])=O + [CH]=CCN	4.350
C-C	[CH]=COC(C)=O + [CH2]N	4.164
C-N	[CH2]C=COC(C)=O + [NH2] (amino radical)	3.024
C-H	[CH2]C(=O)OC=CCN + [H] (hydrogen atom)	4.261
C-H	CC(=O)O[C]=CCN + [H] (hydrogen atom)	4.892
C-H	CC(=O)OC=[C]CN + [H] (hydrogen atom)	4.811
C-H	CC(=O)OC=C[CH]N + [H] (hydrogen atom)	3.370
N-H	CC(=O)OC=CC[NH] + [H] (hydrogen atom)	4.380